## Reaction thermochemistry, calculated (gas phase, 298.15 K, ±3 kJ/mol)

| reaction | type | ΔH (kJ/mol) | ΔG (kJ/mol) | log10 K |
| --- | --- | --- | --- | --- |
| COC(=O)CC(C)CC(C)C + chlorine, ClCl = COC(=O)CC(C)CC(C)(C)Cl + hydrogen chloride, Cl | chlorination of a saturated carbon | -135 | -127 | 22.3 |
| COC(=O)CC(C)CC(C)C + methane, C = ethane, CC + COC(=O)CCCC(C)C | exchange of groups with methane | 17 | 12 | -2.1 |
| COC(=O)CC(C)CC(C)C + water, O = CC(C)CC(C)CC(=O)O + methanol, CO | hydrolysis of the C(=O)-O bond | 20 | 15 | -2.7 |
| COC(=O)CC(C)CC(C)C + chlorine, ClCl = COC(=O)CC(C)C(Cl)C(C)C + hydrogen chloride, Cl | chlorination of a saturated carbon | -131 | -127 | 22.2 |
| COC(=O)CC(C)CC(C)C + methane, C = propane, CCC + CCC(C)CC(=O)OC | exchange of groups with methane | 18 | 9 | -1.6 |
| CN(c1cccc2ncnnc12)C1CCCCS1 + chlorine, ClCl = CN(c1cccc2nc(Cl)nnc12)C1CCCCS1 + hydrogen chloride, Cl | chlorination of the aromatic ring | -115 | -112 | 19.6 |
| CN(c1cccc2ncnnc12)C1CCCCS1 + nitric acid, O[N+](=O)[O-] = CN(c1cccc2nc([N+](=O)[O-])nnc12)C1CCCCS1 + water, O | nitration of the aromatic ring with nitric acid | -89 | -85 | 14.9 |
| CN(c1cccc2ncnnc12)C1CCCCS1 + hydrogen peroxide, OO = CN(c1cccc2ncnnc12)C1CCCCS1=O + water, O | oxidation of the sulfur atom with hydrogen peroxide | -221 | -215 | 37.6 |
| CN(c1cccc2ncnnc12)C1CCCCS1 + nitric acid, O[N+](=O)[O-] = CN(c1ccc([N+](=O)[O-])c2ncnnc12)C1CCCCS1 + water, O | nitration of the aromatic ring with nitric acid | -98 | -92 | 16.1 |
| CN(c1cccc2ncnnc12)C1CCCCS1 + chlorine, ClCl = CN(c1cccc2ncnnc12)C1(Cl)CCCCS1 + hydrogen chloride, Cl | chlorination of a saturated carbon | -124 | -121 | 21.2 |
| CN(c1cccc2ncnnc12)C1CCCCS1 + chlorine, ClCl = CN(c1c(Cl)ccc2ncnnc12)C1CCCCS1 + hydrogen chloride, Cl | chlorination of the aromatic ring | -109 | -106 | 18.6 |
| CN(c1cccc2ncnnc12)C1CCCCS1 + chlorine, ClCl = CN(c1cccc2ncnnc12)C1CC(Cl)CCS1 + hydrogen chloride, Cl | chlorination of a saturated carbon | -131 | -128 | 22.3 |
| COC(=O)C1COC(=O)C1C(C)C + methane, C = CC(C)C1C(=O)OCC1C + methyl formate, COC=O | exchange of groups with methane | 37 | 27 | -4.8 |
| COC(=O)C1COC(=O)C1C(C)C + water, O = CC(C)C1C(=O)OCC1C(=O)O + methanol, CO | hydrolysis of the C(=O)-O bond | 24 | 18 | -3.2 |
| COC(=O)C1COC(=O)C1C(C)C + chlorine, ClCl = COC(=O)C1C(Cl)OC(=O)C1C(C)C + hydrogen chloride, Cl | chlorination of a saturated carbon | -126 | -123 | 21.6 |
| COC(=O)C1COC(=O)C1C(C)C + chlorine, ClCl = CC(C)C1C(=O)OCC1C(=O)OCCl + hydrogen chloride, Cl | chlorination of a saturated carbon | -109 | -107 | 18.7 |
| [SiH3]c1ccc(S)s1 + chlorine, ClCl = [SiH3]c1cc(Cl)c(S)s1 + hydrogen chloride, Cl | chlorination of the aromatic ring | -115 | -115 | 20.1 |
| [SiH3]c1ccc(S)s1 + nitric acid, O[N+](=O)[O-] = O=[N+]([O-])c1cc([SiH3])sc1S + water, O | nitration of the aromatic ring with nitric acid | -119 | -111 | 19.4 |
| [SiH3]c1ccc(S)s1 + chlorine, ClCl = [SiH3]c1sc(S)cc1Cl + hydrogen chloride, Cl | chlorination of the aromatic ring | -120 | -117 | 20.4 |
| NC(=O)c1ccc(OC(F)(F)F)s1 + nitric acid, O[N+](=O)[O-] = NC(=O)c1sc(OC(F)(F)F)cc1[N+](=O)[O-] + water, O | nitration of the aromatic ring with nitric acid | -108 | -100 | 17.5 |
| NC(=O)c1ccc(OC(F)(F)F)s1 + nitric acid, O[N+](=O)[O-] = NC(=O)c1cc([N+](=O)[O-])c(OC(F)(F)F)s1 + water, O | nitration of the aromatic ring with nitric acid | -100 | -95 | 16.6 |
| NC(=O)c1ccc(OC(F)(F)F)s1 + water, O = ammonia, N + O=C(O)c1ccc(OC(F)(F)F)s1 | hydrolysis of the C(=O)-N bond | 2 | 3 | -0.5 |
| NC(=O)c1ccc(OC(F)(F)F)s1 + methane, C = Cc1ccc(OC(F)(F)F)s1 + formamide, NC=O | exchange of groups with methane | 35 | 23 | -4.0 |
| NC(=O)c1ccc(OC(F)(F)F)s1 + chlorine, ClCl = NC(=O)c1sc(OC(F)(F)F)cc1Cl + hydrogen chloride, Cl | chlorination of the aromatic ring | -116 | -114 | 20.0 |
| NC(=O)c1ccc(OC(F)(F)F)s1 + chlorine, ClCl = NC(=O)c1cc(Cl)c(OC(F)(F)F)s1 + hydrogen chloride, Cl | chlorination of the aromatic ring | -111 | -109 | 19.1 |
| N#Cc1ccc(C#[N+][O-])cc1 + methane, C = hydrogen cyanide, C#N + Cc1ccc(C#[N+][O-])cc1 | exchange of groups with methane | 28 | 21 | -3.7 |
| N#Cc1ccc(C#[N+][O-])cc1 + methane, C = C#[N+][O-] + Cc1ccc(C#N)cc1 | exchange of groups with methane | 22 | 9 | -1.6 |
| N#Cc1ccc(C#[N+][O-])cc1 + nitric acid, O[N+](=O)[O-] = N#Cc1ccc(C#[N+][O-])cc1[N+](=O)[O-] + water, O | nitration of the aromatic ring with nitric acid | -90 | -85 | 14.9 |
| N#Cc1ccc(C#[N+][O-])cc1 + nitric acid, O[N+](=O)[O-] = N#Cc1ccc(C#[N+][O-])c([N+](=O)[O-])c1 + water, O | nitration of the aromatic ring with nitric acid | -95 | -90 | 15.8 |
| N#Cc1ccc(C#[N+][O-])cc1 + chlorine, ClCl = N#Cc1ccc(C#[N+][O-])c(Cl)c1 + hydrogen chloride, Cl | chlorination of the aromatic ring | -113 | -112 | 19.6 |
| N#Cc1ccc(C#[N+][O-])cc1 + water, O = NC(=O)c1ccc(C#[N+][O-])cc1 | addition of water to the C≡N bond | -78 | -32 | 5.6 |
| N#Cc1ccc(C#[N+][O-])cc1 + chlorine, ClCl = N#Cc1ccc(C#[N+][O-])cc1Cl + hydrogen chloride, Cl | chlorination of the aromatic ring | -110 | -110 | 19.2 |
| O=C1NC([N+](=O)[O-])C1c1ccc([N+](=O)[O-])cc1 + 3 hydrogen, [H][H] = NC1NC(=O)C1c1ccc([N+](=O)[O-])cc1 + 2 water, O | reduction of the nitro group with hydrogen | -461 | -446 | 78.2 |
| O=C1NC([N+](=O)[O-])C1c1ccc([N+](=O)[O-])cc1 + 3 hydrogen, [H][H] = Nc1ccc(C2C(=O)NC2[N+](=O)[O-])cc1 + 2 water, O | reduction of the nitro group with hydrogen | -464 | -451 | 78.9 |
| O=C1NC([N+](=O)[O-])C1c1ccc([N+](=O)[O-])cc1 + nitric acid, O[N+](=O)[O-] = O=C1NC([N+](=O)[O-])C1c1ccc([N+](=O)[O-])c([N+](=O)[O-])c1 + water, O | nitration of the aromatic ring with nitric acid | -76 | -69 | 12.1 |
| O=C1NC([N+](=O)[O-])C1c1ccc([N+](=O)[O-])cc1 + nitric acid, O[N+](=O)[O-] = O=C1NC([N+](=O)[O-])C1c1ccc([N+](=O)[O-])cc1[N+](=O)[O-] + water, O | nitration of the aromatic ring with nitric acid | -106 | -96 | 16.8 |
| O=C1NC([N+](=O)[O-])C1c1ccc([N+](=O)[O-])cc1 + chlorine, ClCl = O=C1NC([N+](=O)[O-])C1(Cl)c1ccc([N+](=O)[O-])cc1 + hydrogen chloride, Cl | chlorination of a saturated carbon | -105 | -100 | 17.6 |
| O=C1NC([N+](=O)[O-])C1c1ccc([N+](=O)[O-])cc1 + chlorine, ClCl = O=C1NC([N+](=O)[O-])C1c1ccc([N+](=O)[O-])cc1Cl + hydrogen chloride, Cl | chlorination of the aromatic ring | -118 | -114 | 20.0 |
| O=C1NC([N+](=O)[O-])C1c1ccc([N+](=O)[O-])cc1 + chlorine, ClCl = O=C1NC(Cl)([N+](=O)[O-])C1c1ccc([N+](=O)[O-])cc1 + hydrogen chloride, Cl | chlorination of a saturated carbon | -107 | -103 | 18.1 |
| O=C1NC([N+](=O)[O-])C1c1ccc([N+](=O)[O-])cc1 + chlorine, ClCl = O=C1NC([N+](=O)[O-])C1c1ccc([N+](=O)[O-])c(Cl)c1 + hydrogen chloride, Cl | chlorination of the aromatic ring | -91 | -88 | 15.5 |